Proton affinities, computed (isolated molecules, 298.15 K, ±0.5 kcal/mol):

c1cc2ocnc2cn1

ion formed: atom | proton affinity (kcal/mol)
c1cc2ocnc2c[nH+]1: N | 221.5
c1cc2oc[nH+]c2cn1: N | 205.1

CCNC(=O)CC=O

CCNC(=[OH+])CC=O: O | 215.5

Oc1ccnc(O)n1

Oc1cc[nH+]c(O)n1: N | 218.2
Oc1ccnc(O)[nH+]1: N | 210.5
Oc1ccnc([OH2+])n1: O | 174.0
Oc1nccc([OH2+])n1: O | 166.8

CCCCCCC(C)=O

CCCCCCC(C)=[OH+]: O | 199.9

CCN=CCC=O

CC[NH+]=CCC=O: N | 226.7

CC(O)COO

CC([OH2+])COO: O | 195.8

O=S1(=O)CCC=C1O

O=S1(=[OH+])CCC=C1O: O | 192.2
O=S1(=O)CCC=C1[OH2+]: O | 165.2

NCCN=CCBr

NCC[NH+]=CCBr: N | 224.8
[NH3+]CCN=CCBr: N | 223.5

CC#CCC#N

CC#CCC#[NH+]: N | 188.2

O=C(O)CC(=O)B(O)O

O=C(CC(O)=[OH+])B(O)O: O | 202.8
O=C(O)CC(=[OH+])B(O)O: O | 195.6

CC(=O)OC(=S)CCO

CC(=O)OC(=[SH+])CCO: S | 205.3
CC(=[OH+])OC(=S)CCO: O | 204.9